## Molecules in contact, calculated (isolated molecules, best geometry found, against the relaxed molecules far apart, machine-learned potential, ±0.4 kJ/mol)

| pair | binding energy (kJ/mol) | closest contact |
| --- | --- | --- |
| ClCCCCBr with methanol, CO | 20 | H···H 2.46 Å |
| FC1=NNCC1 with dimethylamine, CNC | 29 | H···N 2.11 Å |
| cyanide, [C-]#N with urea, NC(N)=O | 110 | N···H 1.98 Å |
| ClCC(Cl)Cl with bromomethane, CBr | 16 | H···Br 2.78 Å |
| C=NCS with methanethiol, CS | 22 | N···H 2.38 Å |
| N#C[C@@H](N)CS with dimethyl ether, COC | 26 | H···O 2.08 Å |